Conformers of C=C[C@H](CF)S/C=C\CCl (calculated, gas phase, atoms numbered as in the SMILES, hydrogens last, ±0.1 kcal/mol)

conformer,shape,relative energy (kcal/mol)
1,C1-C2-C3-C4 5°; C2-C3-C4-F5 62°; C2-C3-S6-C7 59°; C3-S6-C7-C8 154°; C7-C8-C9-Cl10 91°,0.00
2,C1-C2-C3-C4 -128°; C2-C3-C4-F5 62°; C2-C3-S6-C7 -66°; C3-S6-C7-C8 -151°; C7-C8-C9-Cl10 129°,0.20
3,C1-C2-C3-C4 2°; C2-C3-C4-F5 67°; C2-C3-S6-C7 -159°; C3-S6-C7-C8 -145°; C7-C8-C9-Cl10 128°,0.34
4,C1-C2-C3-C4 -126°; C2-C3-C4-F5 65°; C2-C3-S6-C7 -171°; C3-S6-C7-C8 -146°; C7-C8-C9-Cl10 128°,0.35
5,C1-C2-C3-C4 -124°; C2-C3-C4-F5 66°; C2-C3-S6-C7 -170°; C3-S6-C7-C8 -153°; C7-C8-C9-Cl10 -95°,0.72